**Computed electron affinities of radicals (isolated molecules, 298.15 K, ±0.02 eV)**

| radical | anion | electron affinity (eV) |
| --- | --- | --- |
| CCC1CN(C([O])=O)CCO1 | CCC1CN(C(=O)[O-])CCO1 | 3.476 |